Calculated bonds broken and formed (isolated molecules, 298.15 K, bond dissociation enthalpies in kJ/mol, ±2 kJ/mol)

C=CCCC(C)F + hydrogen peroxide, OO → CC(F)CO + allyl alcohol, C=CCO: ΔH -204.8 kJ/mol
  broken: C-C in C=CCCC(C)F 319.0, O-O in hydrogen peroxide, OO 209.5
  formed: C-O in CC(F)CO 402.1, C-O in allyl alcohol, C=CCO 331.2

N#CCCC(=O)C=CS + hydrogen peroxide, OO → N#CCO + O=C(C=CS)CO: ΔH -183.6 kJ/mol
  broken: C-C in N#CCCC(=O)C=CS 323.2, O-O in hydrogen peroxide, OO 209.5
  formed: C-O in N#CCO 348.4, C-O in O=C(C=CS)CO 367.9